Torsional profiles, calculated (gas phase, the rest relaxed at each angle, atoms numbered as in the SMILES, hydrogens last, ±0.4 kJ/mol):

Nc1ccc(CCl)cc1

| C4-C5-C6-Cl7 angle (degrees) | torsional energy (kJ/mol) |
| --- | --- |
| 0 | 7.1 |
| 60 | 1.6 |
| 120 | 1.5 |
| 180 | 7.1 |
| 240 | 1.5 |
| 300 | 1.6 |

O/N=C/C(F)(F)F

| N2-C3-C4-F5 angle (degrees) | torsional energy (kJ/mol) |
| --- | --- |
| 0 | 0.0 |
| 60 | 4.8 |
| 120 | 0.0 |
| 180 | 4.8 |
| 240 | 0.0 |
| 300 | 4.8 |

OCC1=NCCO1

| O1-C2-C3-N4 angle (degrees) | torsional energy (kJ/mol) |
| --- | --- |
| 0 | 0.0 |
| 60 | 11.8 |
| 120 | 9.5 |
| 180 | 15.8 |
| 240 | 9.5 |
| 300 | 11.8 |